# Bond lengths and angles, computed (gas phase, atoms numbered as in the SMILES, hydrogens last)

## CC[C@@](C)(C#COC)O[C@H]([P@](C)c1cncnn1)C(F)(F)F

bond: length (Å)
C1-C2: 1.522
C2-C3: 1.533
C3-C4: 1.520
C3-C5: 1.468
C5#C6: 1.207
C6-O7: 1.297
O7-C8: 1.447
C3-O9: 1.458
O9-C10: 1.401
C10-P11: 1.906
P11-C12: 1.828
P11-C13: 1.825
C13:C14: 1.408
C14:N15: 1.318
N15:C16: 1.343
C16:N17: 1.323
N17:N18: 1.340
C10-C19: 1.519
C19-F20: 1.335
C19-F21: 1.342
C19-F22: 1.331
N18:C13: 1.328

angle: value (degrees)
C1-C2-C3: 114.2
C2-C3-C4: 111.7
C2-C3-C5: 110.3
C2-C3-O9: 108.9
C4-C3-C5: 111.4
C4-C3-O9: 103.5
C5-C3-O9: 110.8
C3-C5-C6: 176.3
C5-C6-O7: 178.2
C6-O7-C8: 114.4
C3-O9-C10: 116.5
O9-C10-P11: 113.6
O9-C10-C19: 108.4
P11-C10-C19: 108.1

## CC[C@@](C)(C(=O)OC)[C@@H]1CCC[C@@H](S(C)(=O)=O)C1

bond: length (Å)
C1-C2: 1.524
C2-C3: 1.542
C3-C4: 1.526
C3-C5: 1.521
C5=O6: 1.205
C5-O7: 1.345
O7-C8: 1.430
C3-C9: 1.552
C9-C10: 1.530
C10-C11: 1.525
C11-C12: 1.526
C12-C13: 1.530
C13-S14: 1.796
S14-C15: 1.770
S14=O16: 1.436
S14=O17: 1.437
C13-C18: 1.532
C18-C9: 1.530

angle: value (degrees)
C1-C2-C3: 114.4
C2-C3-C4: 110.7
C2-C3-C5: 108.1
C2-C3-C9: 109.5
C4-C3-C5: 108.4
C4-C3-C9: 112.6
C5-C3-C9: 107.4
C3-C5-O6: 125.8
C3-C5-O7: 111.4
O6-C5-O7: 122.7
C5-O7-C8: 114.6
C3-C9-C10: 113.6
C3-C9-C18: 112.0
C10-C9-C18: 108.8

## CC[C@@](C)(C(=O)OC)[C@@H]1CCC[C@H](S(C)(=O)=O)C1

bond: length (Å)
C1-C2: 1.523
C2-C3: 1.547
C3-C4: 1.531
C3-C5: 1.525
C5=O6: 1.207
C5-O7: 1.344
O7-C8: 1.431
C3-C9: 1.544
C9-C10: 1.530
C10-C11: 1.524
C11-C12: 1.526
C12-C13: 1.524
C13-S14: 1.788
S14-C15: 1.768
S14=O16: 1.436
S14=O17: 1.436
C13-C18: 1.530
C18-C9: 1.530

angle: value (degrees)
C1-C2-C3: 115.4
C2-C3-C4: 108.0
C2-C3-C5: 105.9
C2-C3-C9: 112.1
C4-C3-C5: 110.3
C4-C3-C9: 112.4
C5-C3-C9: 108.0
C3-C5-O6: 125.7
C3-C5-O7: 111.9
O6-C5-O7: 122.4
C5-O7-C8: 114.5
C3-C9-C10: 113.0
C3-C9-C18: 112.9
C10-C9-C18: 109.2

## CC[C@@](C)(C(=O)c1nncn1C(=O)OC)C(C)C

bond: length (Å)
C1-C2: 1.525
C2-C3: 1.541
C3-C4: 1.528
C3-C5: 1.522
C5=O6: 1.213
C5-C7: 1.498
C7:N8: 1.307
N8:N9: 1.383
N9:C10: 1.301
C10:N11: 1.368
N11-C12: 1.417
C12=O13: 1.197
C12-O14: 1.319
O14-C15: 1.438
C3-C16: 1.562
C16-C17: 1.527
C16-C18: 1.527
N11:C7: 1.380

angle: value (degrees)
C1-C2-C3: 114.5
C2-C3-C4: 110.7
C2-C3-C5: 108.8
C2-C3-C16: 109.5
C4-C3-C5: 107.6
C4-C3-C16: 111.4
C5-C3-C16: 108.7
C3-C5-O6: 123.5
C3-C5-C7: 119.2
O6-C5-C7: 117.3
C5-C7-N8: 125.6
C5-C7-N11: 123.6
N8-C7-N11: 109.6
C7-N8-N9: 108.1

## CCC(C)(C)[C@@](F)(c1occ(Sc2nnn[nH]2)c1Cl)[Si](C)(C)C

bond: length (Å)
C1-C2: 1.524
C2-C3: 1.538
C3-C4: 1.529
C3-C5: 1.531
C3-C6: 1.549
C6-F7: 1.418
C6-C8: 1.497
C8:O9: 1.370
O9:C10: 1.353
C10:C11: 1.356
C11-S12: 1.744
S12-C13: 1.744
C13:N14: 1.314
N14:N15: 1.363
N15:N16: 1.286
N16:N17: 1.349
C11:C18: 1.443
C18-Cl19: 1.702
C6-Si20: 1.948
Si20-C21: 1.865
Si20-C22: 1.872
Si20-C23: 1.863
C18:C8: 1.361
N17:C13: 1.342

angle: value (degrees)
C1-C2-C3: 115.4
C2-C3-C4: 110.2
C2-C3-C5: 110.8
C2-C3-C6: 108.3
C4-C3-C5: 108.8
C4-C3-C6: 110.1
C5-C3-C6: 108.7
C3-C6-F7: 107.1
C3-C6-C8: 113.0
C3-C6-Si20: 121.6
F7-C6-C8: 105.0
F7-C6-Si20: 101.1
C8-C6-Si20: 107.3
C6-C8-O9: 115.7

## CCC(C)(C)[C@@H](S)[C@@H]1c2nc(O)ncc2[C@@]1(CN)C(F)(F)F

bond: length (Å)
C1-C2: 1.524
C2-C3: 1.537
C3-C4: 1.527
C3-C5: 1.535
C3-C6: 1.550
C6-S7: 1.835
C6-C8: 1.533
C8-C9: 1.520
C9:N10: 1.319
N10:C11: 1.341
C11-O12: 1.338
C11:N13: 1.337
N13:C14: 1.343
C14:C15: 1.377
C15-C16: 1.514
C16-C17: 1.527
C17-N18: 1.460
C16-C19: 1.515
C19-F20: 1.343
C19-F21: 1.337
C19-F22: 1.341
C16-C8: 1.602
C15:C9: 1.381

angle: value (degrees)
C1-C2-C3: 116.0
C2-C3-C4: 108.1
C2-C3-C5: 108.9
C2-C3-C6: 110.7
C4-C3-C5: 109.4
C4-C3-C6: 110.9
C5-C3-C6: 108.9
C3-C6-S7: 113.6
C3-C6-C8: 112.7
S7-C6-C8: 108.2
C6-C8-C9: 120.9
C6-C8-C16: 119.7
C9-C8-C16: 85.1
C8-C9-N10: 138.3